**Calculated deprotonation enthalpies of CSc1cc(N)ccn1 (isolated molecules, 298.15 K, machine-learned potential, ±0.02 eV)**

| ion formed | atom | deprotonation enthalpy (eV) |
| --- | --- | --- |
| CSc1cc([NH-])ccn1 | N | 15.385 |